Calculated reaction enthalpies from bond strengths (gas phase, 298.15 K, bond dissociation enthalpies in kcal/mol, machine-learned potential, ±0.5 kcal/mol):

NCNC(=O)CC=O + chlorine (ClCl) → NCNC(=O)CCl + O=CCl: ΔH -25.0 kcal/mol
  broken: C-C in NCNC(=O)CC=O 80.3, Cl-Cl in chlorine (ClCl) 57.8
  formed: C-Cl in NCNC(=O)CCl 80.2, C-Cl in O=CCl 82.9

CC(=O)C[SiH3] + chloromethane (CCl) → methane (C) + O=C(C[SiH3])CCl: ΔH -0.7 kcal/mol
  broken: H-C in CC(=O)C[SiH3] 96.5, C-Cl in chloromethane (CCl) 83.6
  formed: H-C in methane (C) 104.7, C-Cl in O=C(C[SiH3])CCl 76.1

CSC(C)CS(C)(=O)=O + hydrogen peroxide (OO) → CSC(C)O + CS(=O)(=O)CO: ΔH -53.0 kcal/mol
  broken: C-C in CSC(C)CS(C)(=O)=O 84.7, O-O in hydrogen peroxide (OO) 50.1
  formed: C-O in CSC(C)O 90.7, C-O in CS(=O)(=O)CO 97.1